**Calculated bonds broken and formed (isolated molecules, 298.15 K, bond dissociation enthalpies in kcal/mol, ±0.5 kcal/mol)**

C1CCCCCCC1 + OO -> OC1CCCCCCC1 + O; broken C-H in C1CCCCCCC1 94.0, O-O in OO 50.1; formed C-O in OC1CCCCCCC1 92.6, H-O in O 118.6; ΔH 144.1 - 211.2 = -67.1 kcal/mol

C1CCCNCCC1 + OO -> O + OC1CCCNCCC1; broken H-C in C1CCCNCCC1 95.4, O-O in OO 50.1; formed H-O in O 118.6, C-O in OC1CCCNCCC1 97.4; ΔH 145.5 - 216.0 = -70.5 kcal/mol

C1CCCOCC1 + BrBr -> BrC1CCCCCO1 + Br; broken C-H in C1CCCOCC1 93.4, Br-Br in BrBr 46.0; formed C-Br in BrC1CCCCCO1 69.9, H-Br in Br 87.2; ΔH 139.4 - 157.1 = -17.7 kcal/mol

C1CCCSCCC1 + ClCl -> ClC1CCCCSCC1 + Cl; broken C-H in C1CCCSCCC1 93.2, Cl-Cl in ClCl 57.8; formed C-Cl in ClC1CCCCSCC1 80.3, H-Cl in Cl 103.0; ΔH 151.0 - 183.3 = -32.3 kcal/mol